**Bond strengths, computed (gas phase, 298.15 K, machine-learned potential, ±1.9 kJ/mol)**

CC(O)C(O)B(O)O

bond,radicals formed,bond dissociation enthalpy (kJ/mol)
C-C,methyl radical ([CH3]) + O[CH]C(O)B(O)O,366
C-O,C[CH]C(O)B(O)O + hydroxyl radical ([OH]),402
C-C,C[CH]O + O[CH]B(O)O,316
C-O,CC(O)[CH]B(O)O + hydroxyl radical ([OH]),373
C-B,CC(O)[CH]O + O[B]O,420
B-O,CC(O)C(O)[B]O + hydroxyl radical ([OH]),638
C-H,[CH2]C(O)C(O)B(O)O + hydrogen atom ([H]),428
C-H,C[C](O)C(O)B(O)O + hydrogen atom ([H]),392
O-H,CC([O])C(O)B(O)O + hydrogen atom ([H]),444
C-H,CC(O)[C](O)B(O)O + hydrogen atom ([H]),353
O-H,CC(O)C([O])B(O)O + hydrogen atom ([H]),421
O-H,CC(O)C(O)B([O])O + hydrogen atom ([H]),490

CC(O)C(O)C(F)(F)F

bond,radicals formed,bond dissociation enthalpy (kJ/mol)
C-C,methyl radical ([CH3]) + O[CH]C(O)C(F)(F)F,369
C-O,C[CH]C(O)C(F)(F)F + hydroxyl radical ([OH]),406
C-C,C[CH]O + O[CH]C(F)(F)F,358
C-O,CC(O)[CH]C(F)(F)F + hydroxyl radical ([OH]),410
C-C,CC(O)[CH]O + F[C](F)F,402
C-F,CC(O)C(O)[C](F)F + fluorine atom ([F]),534
C-H,[CH2]C(O)C(O)C(F)(F)F + hydrogen atom ([H]),433
C-H,C[C](O)C(O)C(F)(F)F + hydrogen atom ([H]),396
O-H,CC([O])C(O)C(F)(F)F + hydrogen atom ([H]),450
C-H,CC(O)[C](O)C(F)(F)F + hydrogen atom ([H]),404
O-H,CC(O)C([O])C(F)(F)F + hydrogen atom ([H]),457

CC(O)C(O)C(F)F

bond,radicals formed,bond dissociation enthalpy (kJ/mol)
C-C,methyl radical ([CH3]) + O[CH]C(O)C(F)F,367
C-O,C[CH]C(O)C(F)F + hydroxyl radical ([OH]),407
C-C,C[CH]O + O[CH]C(F)F,361
C-O,CC(O)[CH]C(F)F + hydroxyl radical ([OH]),412
C-C,CC(O)[CH]O + F[CH]F,387
C-F,CC(O)C(O)[CH]F + fluorine atom ([F]),510
C-H,[CH2]C(O)C(O)C(F)F + hydrogen atom ([H]),431
C-H,C[C](O)C(O)C(F)F + hydrogen atom ([H]),394
O-H,CC([O])C(O)C(F)F + hydrogen atom ([H]),451
C-H,CC(O)[C](O)C(F)F + hydrogen atom ([H]),400
O-H,CC(O)C([O])C(F)F + hydrogen atom ([H]),457
C-H,CC(O)C(O)[C](F)F + hydrogen atom ([H]),431

CC(O)C(O)C=O

bond,radicals formed,bond dissociation enthalpy (kJ/mol)
C-C,methyl radical ([CH3]) + O=CC(O)[CH]O,364
C-O,C[CH]C(O)C=O + hydroxyl radical ([OH]),407
C-C,C[CH]O + O=C[CH]O,289
C-O,CC(O)[CH]C=O + hydroxyl radical ([OH]),373
C-C,CC(O)[CH]O + formyl radical ([CH]=O),344
C-H,[CH2]C(O)C(O)C=O + hydrogen atom ([H]),428
C-H,C[C](O)C(O)C=O + hydrogen atom ([H]),392
O-H,CC([O])C(O)C=O + hydrogen atom ([H]),450
C-H,CC(O)[C](O)C=O + hydrogen atom ([H]),337
O-H,CC(O)C([O])C=O + hydrogen atom ([H]),455
C-H,CC(O)C(O)[C]=O + hydrogen atom ([H]),386

CC(O)C(O)CC#N

bond,radicals formed,bond dissociation enthalpy (kJ/mol)
C-C,methyl radical ([CH3]) + N#CCC(O)[CH]O,370
C-O,C[CH]C(O)CC#N + hydroxyl radical ([OH]),408
C-C,C[CH]O + N#CC[CH]O,362
C-O,CC(O)[CH]CC#N + hydroxyl radical ([OH]),413
C-C,CC(O)[CH]O + [CH2]C#N,342
C-C,[CH2]C(O)C(C)O + [C]#N,510
C-H,[CH2]C(O)C(O)CC#N + hydrogen atom ([H]),432
C-H,C[C](O)C(O)CC#N + hydrogen atom ([H]),395
O-H,CC([O])C(O)CC#N + hydrogen atom ([H]),449
C-H,CC(O)[C](O)CC#N + hydrogen atom ([H]),398
O-H,CC(O)C([O])CC#N + hydrogen atom ([H]),452
C-H,CC(O)C(O)[CH]C#N + hydrogen atom ([H]),396

CC(O)C(O)CCO

bond,radicals formed,bond dissociation enthalpy (kJ/mol)
C-C,methyl radical ([CH3]) + O[CH]C(O)CCO,360
C-O,C[CH]C(O)CCO + hydroxyl radical ([OH]),407
C-C,C[CH]O + O[CH]CCO,350
C-O,CC(O)[CH]CCO + hydroxyl radical ([OH]),409
C-C,CC(O)[CH]O + [CH2]CO,374
C-C,[CH2]C(O)C(C)O + [CH2]O,371
C-O,[CH2]CC(O)C(C)O + hydroxyl radical ([OH]),403
C-H,[CH2]C(O)C(O)CCO + hydrogen atom ([H]),426
C-H,C[C](O)C(O)CCO + hydrogen atom ([H]),389
O-H,CC([O])C(O)CCO + hydrogen atom ([H]),447
C-H,CC(O)[C](O)CCO + hydrogen atom ([H]),392
O-H,CC(O)C([O])CCO + hydrogen atom ([H]),451
C-H,CC(O)C(O)[CH]CO + hydrogen atom ([H]),417
C-H,CC(O)C(O)C[CH]O + hydrogen atom ([H]),396
O-H,CC(O)C(O)CC[O] + hydrogen atom ([H]),443

CC(O)C(O)CF

bond,radicals formed,bond dissociation enthalpy (kJ/mol)
C-C,methyl radical ([CH3]) + O[CH]C(O)CF,364
C-O,C[CH]C(O)CF + hydroxyl radical ([OH]),407
C-C,C[CH]O + O[CH]CF,354
C-O,CC(O)[CH]CF + hydroxyl radical ([OH]),412
C-C,CC(O)[CH]O + [CH2]F,377
C-F,[CH2]C(O)C(C)O + fluorine atom ([F]),475
C-H,[CH2]C(O)C(O)CF + hydrogen atom ([H]),428
C-H,C[C](O)C(O)CF + hydrogen atom ([H]),392
O-H,CC([O])C(O)CF + hydrogen atom ([H]),450
C-H,CC(O)[C](O)CF + hydrogen atom ([H]),395
O-H,CC(O)C([O])CF + hydrogen atom ([H]),454
C-H,CC(O)C(O)[CH]F + hydrogen atom ([H]),424

CC(O)C(O)CO

bond,radicals formed,bond dissociation enthalpy (kJ/mol)
C-C,methyl radical ([CH3]) + O[CH]C(O)CO,359
C-O,C[CH]C(O)CO + hydroxyl radical ([OH]),412
C-C,C[CH]O + O[CH]CO,355
C-O,CC(O)[CH]CO + hydroxyl radical ([OH]),415
C-C,CC(O)[CH]O + [CH2]O,363
C-O,[CH2]C(O)C(C)O + hydroxyl radical ([OH]),405
C-H,[CH2]C(O)C(O)CO + hydrogen atom ([H]),429
C-H,C[C](O)C(O)CO + hydrogen atom ([H]),395
O-H,CC([O])C(O)CO + hydrogen atom ([H]),442
C-H,CC(O)[C](O)CO + hydrogen atom ([H]),398
O-H,CC(O)C([O])CO + hydrogen atom ([H]),453
C-H,CC(O)C(O)[CH]O + hydrogen atom ([H]),399
O-H,CC(O)C(O)C[O] + hydrogen atom ([H]),441